## Conformers, computed (isolated molecules, atoms numbered as in the SMILES, hydrogens last, machine-learned potential, ±0.4 kJ/mol)

### CO[C@](C)(C[N+](=O)[O-])O[C@@]1(S/C=C/[C@H]2CCCN2)CCOCNC1

| conformer | shape | relative energy (kJ/mol) |
| --- | --- | --- |
| 1 | C1-O2-C3-C4 -40°; O2-C3-C5-N6 -171°; C3-C5-N6-O7 -86°; O2-C3-O9-C10 38°; C3-O9-C10-S11 34°; hydrogen bond N23-H···O9 2.21 Å | 0.0 |
| 2 | C1-O2-C3-C4 48°; O2-C3-C5-N6 -43°; C3-C5-N6-O7 96°; O2-C3-O9-C10 -68°; C3-O9-C10-S11 -76° | 3.8 |
| 3 | C1-O2-C3-C4 -67°; O2-C3-C5-N6 -60°; C3-C5-N6-O7 -25°; O2-C3-O9-C10 -167°; C3-O9-C10-S11 -43°; hydrogen bond N18-H···O8 2.27 Å | 23.2 |
| 4 | C1-O2-C3-C4 -177°; O2-C3-C5-N6 -172°; C3-C5-N6-O7 -76°; O2-C3-O9-C10 -108°; C3-O9-C10-S11 53° | 28.8 |
| 5 | C1-O2-C3-C4 -180°; O2-C3-C5-N6 56°; C3-C5-N6-O7 86°; O2-C3-O9-C10 -72°; C3-O9-C10-S11 40° | 31.4 |

### CO[C@](C)(Cl)c1ncccc1S

| conformer | shape | relative energy (kJ/mol) |
| --- | --- | --- |
| 1 | C1-O2-C3-C4 49°; O2-C3-C6-N7 -130°; C10-C11-S12-H22 167° | 0.0 |
| 2 | C1-O2-C3-C4 -180°; O2-C3-C6-N7 138°; C10-C11-S12-H22 -167° | 5.4 |
| 3 | C1-O2-C3-C4 169°; O2-C3-C6-N7 -7°; C10-C11-S12-H22 153° | 11.9 |

### CO[C@](C)(Nc1cnccn1)c1n[nH]cc1OCCNC(C)=O

| conformer | shape | relative energy (kJ/mol) |
| --- | --- | --- |
| 1 | C1-O2-C3-C4 -166°; O2-C3-N5-C6 -160°; C3-N5-C6-C7 -22°; O2-C3-C12-N13 -87°; C15-C16-O17-C18 17°; hydrogen bond N20-H···N11 2.21 Å | 0.0 |
| 2 | C1-O2-C3-C4 48°; O2-C3-N5-C6 -164°; C3-N5-C6-C7 155°; O2-C3-C12-N13 -93°; C15-C16-O17-C18 7°; hydrogen bond N20-H···N8 2.27 Å | 0.8 |
| 3 | C1-O2-C3-C4 -178°; O2-C3-N5-C6 64°; C3-N5-C6-C7 -22°; O2-C3-C12-N13 127°; C15-C16-O17-C18 13° | 5.4 |
| 4 | C1-O2-C3-C4 -59°; O2-C3-N5-C6 -158°; C3-N5-C6-C7 155°; O2-C3-C12-N13 -108°; C15-C16-O17-C18 -6° | 7.0 |
| 5 | C1-O2-C3-C4 -64°; O2-C3-N5-C6 49°; C3-N5-C6-C7 9°; O2-C3-C12-N13 94°; C15-C16-O17-C18 -8°; hydrogen bond N5-H···N13 2.12 Å | 17.3 |

### CO[C@](C)(OC(=O)c1nn[nH]c1OB(O)O)[Si](C)(C)CO

| conformer | shape | relative energy (kJ/mol) |
| --- | --- | --- |
| 1 | C1-O2-C3-C4 51°; O2-C3-O5-C6 -69°; C3-O5-C6-O7 -5°; O5-C6-C8-N9 -179°; N11-C12-O13-B14 1°; hydrogen bond N11-H···O15 2.11 Å; hydrogen bond O21-H···O2 2.04 Å | 0.0 |
| 2 | C1-O2-C3-C4 52°; O2-C3-O5-C6 -169°; C3-O5-C6-O7 2°; O5-C6-C8-N9 3°; N11-C12-O13-B14 131° | 5.8 |
| 3 | C1-O2-C3-C4 -65°; O2-C3-O5-C6 -68°; C3-O5-C6-O7 -3°; O5-C6-C8-N9 1°; N11-C12-O13-B14 127°; hydrogen bond O15-H···O21 2.13 Å | 14.8 |
| 4 | C1-O2-C3-C4 174°; O2-C3-O5-C6 -168°; C3-O5-C6-O7 4°; O5-C6-C8-N9 -178°; N11-C12-O13-B14 -131° | 17.0 |
| 5 | C1-O2-C3-C4 -178°; O2-C3-O5-C6 60°; C3-O5-C6-O7 4°; O5-C6-C8-N9 1°; N11-C12-O13-B14 1°; hydrogen bond N11-H···O16 2.12 Å | 39.7 |

### CO[C@](C)(c1cscn1)C1CCCSCCC1

| conformer | shape | relative energy (kJ/mol) |
| --- | --- | --- |
| 1 | C1-O2-C3-C4 52°; O2-C3-C5-C6 -36°; O2-C3-C10-C11 169° | 0.0 |
| 2 | C1-O2-C3-C4 52°; O2-C3-C5-C6 -30°; O2-C3-C10-C11 46° | 2.6 |
| 3 | C1-O2-C3-C4 53°; O2-C3-C5-C6 -38°; O2-C3-C10-C11 171° | 3.2 |
| 4 | C1-O2-C3-C4 -61°; O2-C3-C5-C6 -25°; O2-C3-C10-C11 44° | 4.9 |
| 5 | C1-O2-C3-C4 52°; O2-C3-C5-C6 -36°; O2-C3-C10-C11 -60° | 5.9 |

### CO[C@](C)(c1ncsn1)c1cc(C(C)=O)ccc1Cl

| conformer | shape | relative energy (kJ/mol) |
| --- | --- | --- |
| 1 | C1-O2-C3-C4 66°; O2-C3-C5-N6 -70°; O2-C3-C10-C11 -13°; C11-C12-C13-C14 1° | 0.0 |
| 2 | C1-O2-C3-C4 165°; O2-C3-C5-N6 -86°; O2-C3-C10-C11 -12°; C11-C12-C13-C14 2° | 0.8 |
| 3 | C1-O2-C3-C4 166°; O2-C3-C5-N6 -86°; O2-C3-C10-C11 -11°; C11-C12-C13-C14 -177° | 2.5 |
| 4 | C1-O2-C3-C4 72°; O2-C3-C5-N6 104°; O2-C3-C10-C11 -12°; C11-C12-C13-C14 178° | 6.5 |